# Computed conformers (gas phase, atoms numbered as in the SMILES, hydrogens last, machine-learned potential, ±0.1 kcal/mol)

## CN(C)[C@@H]1Cc2nnn(C(C)(C)C)c21

conformer  shape                                  energy above the lowest (kcal/mol)
1          C1-N2-C4-C5 -74°; N8-N9-C10-C11 173°   0.00
2          C1-N2-C4-C5 61°; N8-N9-C10-C11 135°    0.72
3          C1-N2-C4-C5 -72°; N8-N9-C10-C11 145°   2.37
4          C1-N2-C4-C5 166°; N8-N9-C10-C11 -169°  3.74

## C=CO[C@@H](/C=C/CN)C(F)F

conformer  shape                                                                                   energy above the lowest (kcal/mol)
1          C1-C2-O3-C4 -7°; C2-O3-C4-C5 84°; O3-C4-C5-C6 5°; C5-C6-C7-N8 -1°; C6-C7-N8-H20 60°     0.00
2          C1-C2-O3-C4 -7°; C2-O3-C4-C5 82°; O3-C4-C5-C6 5°; C5-C6-C7-N8 -6°; C6-C7-N8-H20 175°    0.59
3          C1-C2-O3-C4 0°; C2-O3-C4-C5 78°; O3-C4-C5-C6 -135°; C5-C6-C7-N8 117°; C6-C7-N8-H20 65°  0.62
4          C1-C2-O3-C4 174°; C2-O3-C4-C5 150°; O3-C4-C5-C6 -1°; C5-C6-C7-N8 6°; C6-C7-N8-H20 69°   1.36
5          C1-C2-O3-C4 1°; C2-O3-C4-C5 156°; O3-C4-C5-C6 -6°; C5-C6-C7-N8 117°; C6-C7-N8-H20 -53°  1.76

## C=CO[C@@H](/C=C\CN)C(F)F

conformer  shape                                                                                      energy above the lowest (kcal/mol)
1          C1-C2-O3-C4 1°; C2-O3-C4-C5 79°; O3-C4-C5-C6 -150°; C5-C6-C7-N8 78°; C6-C7-N8-H20 61°      0.00
2          C1-C2-O3-C4 -7°; C2-O3-C4-C5 76°; O3-C4-C5-C6 29°; C5-C6-C7-N8 -112°; C6-C7-N8-H20 67°     0.62
3          C1-C2-O3-C4 -1°; C2-O3-C4-C5 156°; O3-C4-C5-C6 -138°; C5-C6-C7-N8 -14°; C6-C7-N8-H20 178°  0.78
4          C1-C2-O3-C4 -171°; C2-O3-C4-C5 75°; O3-C4-C5-C6 -128°; C5-C6-C7-N8 73°; C6-C7-N8-H20 57°   0.94
5          C1-C2-O3-C4 3°; C2-O3-C4-C5 82°; O3-C4-C5-C6 -129°; C5-C6-C7-N8 118°; C6-C7-N8-H20 -50°    1.07

## CC(=O)O/C=C/c1cccc(N)c1

conformer  shape                                                                          energy above the lowest (kcal/mol)
1          C1-C2-O4-C5 -180°; C2-O4-C5-C6 -178°; C5-C6-C7-C8 -162°; C10-C11-N12-H22 157°  0.00
2          C1-C2-O4-C5 -180°; C2-O4-C5-C6 -178°; C5-C6-C7-C8 15°; C10-C11-N12-H22 26°     0.12
3          C1-C2-O4-C5 -179°; C2-O4-C5-C6 9°; C5-C6-C7-C8 -25°; C10-C11-N12-H22 157°      3.64
4          C1-C2-O4-C5 -6°; C2-O4-C5-C6 147°; C5-C6-C7-C8 -18°; C10-C11-N12-H22 -27°      6.53
5          C1-C2-O4-C5 -5°; C2-O4-C5-C6 144°; C5-C6-C7-C8 158°; C10-C11-N12-H22 27°       6.57

## CC(=O)O/C=C\c1cccc(N)c1

conformer  shape                                                                         energy above the lowest (kcal/mol)
1          C1-C2-O4-C5 -180°; C2-O4-C5-C6 -177°; C5-C6-C7-C8 176°; C10-C11-N12-H22 156°  0.00
2          C1-C2-O4-C5 180°; C2-O4-C5-C6 -179°; C5-C6-C7-C8 2°; C10-C11-N12-H22 -156°    0.12
3          C1-C2-O4-C5 179°; C2-O4-C5-C6 178°; C5-C6-C7-C8 3°; C10-C11-N12-H22 -27°      0.13

## C#CC/C(=C/C=C)C(=O)[Si](C)(C)C

conformer  shape                                                                       energy above the lowest (kcal/mol)
1          C2-C3-C4-C5 4°; C4-C5-C6-C7 179°; C3-C4-C8-O9 -38°; C4-C8-Si10-C11 115°     0.00
2          C2-C3-C4-C5 116°; C4-C5-C6-C7 179°; C3-C4-C8-O9 -54°; C4-C8-Si10-C11 -3°    0.15
3          C2-C3-C4-C5 117°; C4-C5-C6-C7 -179°; C3-C4-C8-O9 142°; C4-C8-Si10-C11 -45°  1.02
4          C2-C3-C4-C5 -114°; C4-C5-C6-C7 38°; C3-C4-C8-O9 53°; C4-C8-Si10-C11 116°    1.29